Conformers, computed (isolated molecules, atoms numbered as in the SMILES, hydrogens last, machine-learned potential, ±0.004 eV)

**CC(=O)O[C@@H](CO)CCF**

{"conformer": "1", "shape": "C1-C2-O4-C5 179°; C2-O4-C5-C6 85°; O4-C5-C6-O7 67°; C5-C6-O7-H17 -63°; O4-C5-C8-C9 -176°", "relative_energy_ev": 0.000}
{"conformer": "2", "shape": "C1-C2-O4-C5 177°; C2-O4-C5-C6 69°; O4-C5-C6-O7 -98°; C5-C6-O7-H17 51°; O4-C5-C8-C9 57°; hydrogen bond O7-H···O3 1.93 Å", "relative_energy_ev": 0.004}
{"conformer": "3", "shape": "C1-C2-O4-C5 -179°; C2-O4-C5-C6 85°; O4-C5-C6-O7 -167°; C5-C6-O7-H17 -79°; O4-C5-C8-C9 177°", "relative_energy_ev": 0.036}
{"conformer": "4", "shape": "C1-C2-O4-C5 -179°; C2-O4-C5-C6 157°; O4-C5-C6-O7 -59°; C5-C6-O7-H17 56°; O4-C5-C8-C9 -177°", "relative_energy_ev": 0.039}
{"conformer": "5", "shape": "C1-C2-O4-C5 -176°; C2-O4-C5-C6 -57°; O4-C5-C6-O7 96°; C5-C6-O7-H17 -59°; O4-C5-C8-C9 58°; hydrogen bond O7-H···O3 1.90 Å", "relative_energy_ev": 0.041}

**CC(=O)O[C@@H](CO)Cc1ccc(C)cc1**

{"conformer": "1", "shape": "C1-C2-O4-C5 180°; C2-O4-C5-C6 157°; O4-C5-C6-O7 -62°; C5-C6-O7-H22 59°; O4-C5-C8-C9 173°", "relative_energy_ev": 0.000}
{"conformer": "2", "shape": "C1-C2-O4-C5 177°; C2-O4-C5-C6 88°; O4-C5-C6-O7 63°; C5-C6-O7-H22 -60°; O4-C5-C8-C9 176°", "relative_energy_ev": 0.016}
{"conformer": "3", "shape": "C1-C2-O4-C5 170°; C2-O4-C5-C6 81°; O4-C5-C6-O7 -87°; C5-C6-O7-H22 35°; O4-C5-C8-C9 58°; hydrogen bond O7-H···O3 1.92 Å", "relative_energy_ev": 0.017}
{"conformer": "4", "shape": "C1-C2-O4-C5 179°; C2-O4-C5-C6 67°; O4-C5-C6-O7 -99°; C5-C6-O7-H22 52°; O4-C5-C8-C9 -70°; hydrogen bond O7-H···O3 1.93 Å", "relative_energy_ev": 0.041}
{"conformer": "5", "shape": "C1-C2-O4-C5 -180°; C2-O4-C5-C6 80°; O4-C5-C6-O7 67°; C5-C6-O7-H22 -170°; O4-C5-C8-C9 176°", "relative_energy_ev": 0.064}